Isomers, computed (gas phase, 298.15 K):

**C5H8ClNO4S (±0.2 kcal/mol)**

isomer,ΔH relative to the lowest isomer listed (kcal/mol)
NS(=O)(=O)[C@]1(Cl)CC[C@@H]1C(=O)O,0.0
NS(=O)(=O)[C@]1(Cl)CC[C@H]1C(=O)O,1.5

**C5H7F3N2O3 (±0.6 kcal/mol)**

isomer,ΔH relative to the lowest isomer listed (kcal/mol)
N[C@H](C(=O)NCC(=O)O)C(F)(F)F,0.0
NC(=O)[C@H](N)C(=O)OCC(F)(F)F,5.5
NC(=O)COC(=O)[C@H](N)C(F)(F)F,6.7
N[C@H](OC(F)(F)F)C(=O)NCC=O,20.4
NCC(=O)N[C@H]1O[C@H]1OC(F)(F)F,40.1

**C5H7ClO3 (±0.4 kcal/mol)**

isomer,ΔH relative to the lowest isomer listed (kcal/mol)
O=C1OC[C@H](CCl)[C@@H]1O,0.0
CC(=O)CC(=O)OCCl,0.7
COC(=O)/C=C(\O)CCl,1.2
O=C(O)C[C@H](O)/C=C\Cl,3.2
O=C(/C=C(\O)Cl)CCO,8.9
O=C(O)C[C@H]1O[C@@H]1CCl,15.4
COC(=O)CO/C=C\Cl,28.8
O=C(CCl)[C@H](O)[C@@H]1CO1,38.6